**Calculated conformers (isolated molecules, atoms numbered as in the SMILES, hydrogens last, ±0.1 kcal/mol)**

C[S@@](=O)CC[C@H](Br)CCl:

conformer,shape,relative energy (kcal/mol)
1,C1-S2-C4-C5 -173°; S2-C4-C5-C6 -180°; C4-C5-C6-Br7 -65°; C5-C6-C8-Cl9 -68°,0.00
2,C1-S2-C4-C5 -168°; S2-C4-C5-C6 -61°; C4-C5-C6-Br7 -62°; C5-C6-C8-Cl9 57°,0.10
3,C1-S2-C4-C5 -66°; S2-C4-C5-C6 -164°; C4-C5-C6-Br7 -64°; C5-C6-C8-Cl9 -67°,0.24
4,C1-S2-C4-C5 -68°; S2-C4-C5-C6 -166°; C4-C5-C6-Br7 68°; C5-C6-C8-Cl9 -58°,0.38
5,C1-S2-C4-C5 -65°; S2-C4-C5-C6 -158°; C4-C5-C6-Br7 -62°; C5-C6-C8-Cl9 57°,1.04

C[S@@](=O)CC[C@H](Br)CN:

conformer,shape,relative energy (kcal/mol)
1,C1-S2-C4-C5 -174°; S2-C4-C5-C6 121°; C4-C5-C6-Br7 60°; C5-C6-C8-N9 -61°; C6-C8-N9-H20 91°; hydrogen bond N9-H···O3 2.10 Å,0.00
2,C1-S2-C4-C5 -171°; S2-C4-C5-C6 -64°; C4-C5-C6-Br7 -63°; C5-C6-C8-N9 -177°; C6-C8-N9-H20 60°,0.33
3,C1-S2-C4-C5 -170°; S2-C4-C5-C6 -61°; C4-C5-C6-Br7 -60°; C5-C6-C8-N9 57°; C6-C8-N9-H20 71°,0.47
4,C1-S2-C4-C5 -169°; S2-C4-C5-C6 -65°; C4-C5-C6-Br7 -65°; C5-C6-C8-N9 -66°; C6-C8-N9-H20 -56°,0.96
5,C1-S2-C4-C5 179°; S2-C4-C5-C6 62°; C4-C5-C6-Br7 -173°; C5-C6-C8-N9 -64°; C6-C8-N9-H20 -168°; hydrogen bond N9-H···O3 2.21 Å,1.32

C[S@@](=O)CC[C@@H](Br)c1ccc(N)cc1:

conformer,shape,relative energy (kcal/mol)
1,C1-S2-C4-C5 -172°; S2-C4-C5-C6 -63°; C4-C5-C6-Br7 180°; C5-C6-C8-C9 118°; C10-C11-N12-H25 26°,0.00
2,C1-S2-C4-C5 -61°; S2-C4-C5-C6 -68°; C4-C5-C6-Br7 180°; C5-C6-C8-C9 113°; C10-C11-N12-H25 26°,0.06
3,C1-S2-C4-C5 -170°; S2-C4-C5-C6 80°; C4-C5-C6-Br7 66°; C5-C6-C8-C9 122°; C10-C11-N12-H25 26°,0.15
4,C1-S2-C4-C5 -171°; S2-C4-C5-C6 -63°; C4-C5-C6-Br7 -179°; C5-C6-C8-C9 121°; C10-C11-N12-H25 -157°,0.24
5,C1-S2-C4-C5 -172°; S2-C4-C5-C6 177°; C4-C5-C6-Br7 177°; C5-C6-C8-C9 133°; C10-C11-N12-H25 26°,0.42